Calculated positions (Å), relaxed molecules. Atoms in the order of the SMILES, hydrogens last

# C=CO[C@H](/C=C\C(F)(F)F)CCO

Bonds of each atom but hydrogen, with their lengths:
C1: C2 1.332, H14 1.078, H15 1.079
C2: C1 1.332, O3 1.359, H16 1.080
O3: C2 1.359, C4 1.425
C4: O3 1.425, C5 1.503, C11 1.522, H17 1.091
C5: C4 1.503, C6 1.331, H18 1.084
C6: C5 1.331, C7 1.494, H19 1.080
C7: C6 1.494, F8 1.343, F9 1.342, F10 1.337
F8: C7 1.343
F9: C7 1.342
F10: C7 1.337
C11: C4 1.522, C12 1.519, H20 1.091, H21 1.093
C12: C11 1.519, O13 1.418, H22 1.093, H23 1.087
O13: C12 1.418, H24 0.959

24
C=CO[C@H](/C=C\C(F)(F)F)CCO
C 2.159 1.188 1.332
C 1.449 2.028 0.580
O 0.390 1.747 -0.224
C -0.049 0.392 -0.266
C 0.911 -0.417 -1.092
C 1.213 -1.707 -0.960
C 0.684 -2.598 0.116
F -0.608 -2.368 0.402
F 1.359 -2.456 1.267
F 0.785 -3.882 -0.241
C -1.429 0.424 -0.908
C -2.451 1.127 -0.032
O -2.612 0.490 1.225
H 2.964 1.596 1.921
H 1.977 0.126 1.389
H 1.667 3.085 0.542
H -0.132 0.012 0.753
H 1.379 0.135 -1.899
H 1.909 -2.188 -1.631
H -1.747 -0.601 -1.103
H -1.356 0.935 -1.871
H -3.404 1.193 -0.563
H -2.117 2.138 0.189
H -2.941 -0.398 1.074

# C[S@](=O)CO/C=C/C(F)(F)F

Bonds of each atom but hydrogen, with their lengths:
C1: S2 1.793, H12 1.087, H13 1.086, H14 1.088
S2: C1 1.793, O3 1.483, C4 1.824
O3: S2 1.483
C4: S2 1.824, O5 1.402, H15 1.092, H16 1.088
O5: C4 1.402, C6 1.361
C6: O5 1.361, C7 1.328, H17 1.081
C7: C6 1.328, C8 1.482, H18 1.079
C8: C7 1.482, F9 1.341, F10 1.344, F11 1.336
F9: C8 1.341
F10: C8 1.344
F11: C8 1.336

18
C[S@](=O)CO/C=C/C(F)(F)F
C 1.325 2.401 0.594
S -0.439 2.449 0.274
O -1.087 1.613 1.313
C -0.395 1.430 -1.238
O 0.277 0.210 -1.076
C -0.404 -0.761 -0.409
C 0.172 -1.936 -0.181
C -0.546 -3.022 0.528
F 0.078 -3.367 1.664
F -0.609 -4.137 -0.219
F -1.800 -2.691 0.850
H 1.476 2.924 1.535
H 1.640 1.365 0.678
H 1.852 2.913 -0.209
H -1.441 1.282 -1.515
H 0.124 1.992 -2.012
H -1.405 -0.515 -0.083
H 1.183 -2.150 -0.492

# CS[C@H]1CC[C@H](C(F)F)C1

Bonds of each atom but hydrogen, with their lengths:
C1: S2 1.800, H11 1.087, H12 1.088, H13 1.087
S2: C1 1.800, C3 1.815
C3: S2 1.815, C4 1.528, C10 1.528, H14 1.091
C4: C3 1.528, C5 1.534, H15 1.088, H16 1.091
C5: C4 1.534, C6 1.549, H17 1.089, H18 1.087
C6: C5 1.549, C7 1.503, C10 1.540, H19 1.089
C7: C6 1.503, F8 1.361, F9 1.365, H20 1.090
F8: C7 1.361
F9: C7 1.365
C10: C3 1.528, C6 1.540, H21 1.092, H22 1.087

22
CS[C@H]1CC[C@H](C(F)F)C1
C -2.500 -0.368 -1.992
S -0.999 0.624 -1.940
C 0.106 -0.517 -1.061
C 1.475 0.150 -0.932
C 1.294 1.151 0.216
C 0.219 0.520 1.135
C 0.773 0.188 2.492
F -0.170 -0.431 3.254
F 1.820 -0.682 2.388
C -0.293 -0.732 0.398
H -2.917 -0.520 -1.000
H -2.307 -1.329 -2.465
H -3.219 0.183 -2.593
H 0.144 -1.449 -1.626
H 1.813 0.615 -1.856
H 2.200 -0.614 -0.649
H 2.229 1.336 0.743
H 0.935 2.103 -0.167
H -0.596 1.224 1.298
H 1.128 1.058 3.045
H 0.224 -1.619 0.770
H -1.359 -0.891 0.541

# CSCOC(=O)OCC(N)=O

Bonds of each atom but hydrogen, with their lengths:
C1: S2 1.803, H12 1.088, H13 1.086, H14 1.087
S2: C1 1.803, C3 1.786
C3: S2 1.786, O4 1.436, H15 1.085, H16 1.086
O4: C3 1.436, C5 1.332
C5: O4 1.332, O6 1.206, O7 1.327
O6: C5 1.206
O7: C5 1.327, C8 1.436
C8: O7 1.436, C9 1.525, H17 1.088, H18 1.082
C9: C8 1.525, N10 1.352, O11 1.215
N10: C9 1.352, H19 1.007, H20 1.004
O11: C9 1.215

20
CSCOC(=O)OCC(N)=O
C -2.929 1.696 0.353
S -2.583 -0.018 0.792
C -1.281 0.266 1.981
O -0.070 0.751 1.381
C 0.660 -0.188 0.782
O 0.459 -1.376 0.832
O 1.642 0.411 0.121
C 2.579 -0.455 -0.537
C 2.147 -0.852 -1.945
N 0.913 -1.395 -2.052
O 2.898 -0.683 -2.885
H -3.709 1.675 -0.405
H -2.044 2.170 -0.060
H -3.288 2.250 1.217
H -1.566 1.043 2.683
H -1.095 -0.673 2.494
H 2.744 -1.344 0.068
H 3.490 0.122 -0.631
H 0.407 -1.686 -1.232
H 0.629 -1.720 -2.958